Calculated conformers of C[S@](=O)[C@H](C#N)CS (isolated molecules, atoms numbered as in the SMILES, hydrogens last, machine-learned potential, ±0.1 kcal/mol)

| conformer | shape | relative energy (kcal/mol) |
| --- | --- | --- |
| 1 | C1-S2-C4-C5 -67°; S2-C4-C7-S8 -172°; C4-C7-S8-H15 -66° | 0.00 |
| 2 | C1-S2-C4-C5 -69°; S2-C4-C7-S8 64°; C4-C7-S8-H15 65° | 0.29 |
| 3 | C1-S2-C4-C5 -70°; S2-C4-C7-S8 63°; C4-C7-S8-H15 -81° | 0.73 |
| 4 | C1-S2-C4-C5 -64°; S2-C4-C7-S8 -172°; C4-C7-S8-H15 74° | 1.10 |
| 5 | C1-S2-C4-C5 49°; S2-C4-C7-S8 -167°; C4-C7-S8-H15 -64° | 2.22 |

15
C[S@](=O)[C@H](C#N)CS conformer 1, 0.00 kcal/mol
C 0.2505 -0.9076 2.1741
S -0.0305 0.6610 1.3495
O -1.4271 1.0552 1.6273
C -0.0809 -0.0313 -0.3648
C 1.2371 -0.5374 -0.7179
N 2.3049 -0.9071 -0.9665
C -0.5514 1.0772 -1.3010
S -0.8625 0.4919 -2.9814
H 1.1931 -1.3355 1.8375
H -0.5902 -1.5648 1.9602
H 0.2961 -0.6909 3.2380
H -0.8061 -0.8466 -0.3481
H 0.1619 1.8990 -1.3097
H -1.5032 1.4512 -0.9276
H 0.4085 0.1854 -3.2695

15
C[S@](=O)[C@H](C#N)CS conformer 2, 0.29 kcal/mol
C -1.1733 1.7395 -0.9823
S -0.2972 0.2027 -1.2918
O -1.3024 -0.7868 -1.7347
C -0.0360 -0.2081 0.4931
C 0.9069 0.7301 1.0821
N 1.6674 1.4885 1.5128
C 0.4153 -1.6636 0.5980
S 2.0113 -2.0098 -0.1741
H -0.5178 2.4352 -0.4610
H -2.0717 1.5235 -0.4071
H -1.4407 2.1397 -1.9567
H -1.0153 -0.0937 0.9639
H 0.4222 -1.9703 1.6409
H -0.3119 -2.2712 0.0613
H 2.7432 -1.2558 0.6555

15
C[S@](=O)[C@H](C#N)CS conformer 3, 0.73 kcal/mol
C -0.8303 0.4090 2.0713
S -0.5216 -0.7701 0.7548
O 0.5647 -1.6655 1.2098
C 0.3229 0.4269 -0.3688
C -0.6532 1.3788 -0.8785
N -1.4538 2.1311 -1.2406
C 1.0505 -0.3585 -1.4599
S -0.0288 -1.3277 -2.5410
H -1.4817 1.1999 1.7026
H -1.3248 -0.1415 2.8674
H 0.1218 0.8022 2.4222
H 1.0551 0.9489 0.2520
H 1.7763 -1.0118 -0.9831
H 1.5810 0.3397 -2.1039
H -0.1781 -2.3613 -1.7045

15
C[S@](=O)[C@H](C#N)CS conformer 4, 1.10 kcal/mol
C 1.3326 1.9039 -0.3351
S -0.2969 1.2590 -0.7167
O -1.2506 1.9275 0.1934
C -0.0329 -0.4078 0.0417
C 1.0116 -1.1092 -0.6893
N 1.8415 -1.6047 -1.3250
C -1.3704 -1.1427 0.0266
S -1.3299 -2.7022 0.9419
H 1.4689 1.8852 0.7445
H 1.3458 2.9286 -0.6970
H 2.0906 1.3147 -0.8478
H 0.2861 -0.2137 1.0676
H -2.1362 -0.4855 0.4303
H -1.6415 -1.4018 -0.9958
H -1.3187 -2.1513 2.1606